## Computed deprotonation enthalpies (isolated molecules, 298.15 K, machine-learned potential, ±1.9 kJ/mol)

### Cc1cocc1S

| ion formed | atom | deprotonation enthalpy (kJ/mol) |
| --- | --- | --- |
| Cc1cocc1[S-] | S | 1423 |

### CC(=O)CC(C)(O)O

| ion formed | atom | deprotonation enthalpy (kJ/mol) |
| --- | --- | --- |
| [CH2-]C(=O)CC(C)(O)O | C | 1473 |
| CC(=O)[CH-]C(C)(O)O | C | 1473 |
| CC(=O)CC(C)([O-])O | O | 1490 |

### COC(=O)C1CCC(CO)CC1

| ion formed | atom | deprotonation enthalpy (kJ/mol) |
| --- | --- | --- |
| COC(=O)[C-]1CCC(CO)CC1 | C | 1540 |
| COC(=O)C1CCC(C[O-])CC1 | O | 1556 |